## Computed geometry (gas phase, Å, at the energy minimum)

### Cc1ccc(CCO)cc1C, C10H14O

Rotational constants (GHz): 2.066, 0.673, 0.573

25
Cc1ccc(CCO)cc1C
C 1.0045 3.0638 -0.9303
H 1.5319 0.3796 1.2445
H -1.5407 -3.4108 0.7493
C -0.1737 1.1876 0.2338
H 0.3134 3.0120 -1.7778
C -1.7460 -0.4619 -0.5633
C 1.1006 -2.2833 1.1525
H -0.6678 -3.5169 -0.7681
H 1.9085 1.3780 -1.2245
H -0.5657 3.2737 0.5089
H -2.3499 -2.9865 -0.7591
C 0.2883 2.6146 0.3397
C -1.3602 0.8653 -0.4206
H 0.9698 2.7257 1.1837
H 1.9937 -1.8691 1.6151
C 0.2329 -1.1923 0.5930
C -1.4064 -2.9298 -0.2206
O 2.1698 2.3023 -1.1893
H 1.4132 -2.9803 0.3738
H 0.5668 -2.8649 1.9053
H -1.9885 1.6545 -0.8142
H 1.3380 4.0946 -0.8282
C -0.9657 -1.5027 -0.0646
H -2.6743 -0.6967 -1.0686
C 0.6076 0.1435 0.7297

### Cc1ccc(CO)c(C(F)F)c1CO, C10H12F2O2

Rotational constants (GHz): 0.836, 0.643, 0.421

26
Cc1ccc(CO)c(C(F)F)c1CO
C -0.6152 -1.8138 -1.2916
F -2.1380 0.5167 -1.7288
O -1.8695 -2.2834 -0.8122
H 1.0137 3.4380 0.9494
H -0.7136 -1.3902 -2.2877
C 0.7025 -1.3196 0.7857
H -2.4794 -1.5440 -0.8681
H 1.4539 -3.2789 0.2956
H -0.1615 -3.2760 0.9919
F -0.2925 0.8406 -2.8601
H 1.6294 1.6360 2.1772
H -1.3237 3.0918 1.1943
C 0.3571 2.9524 0.2244
C -0.1108 0.5562 -0.5154
C 0.4748 1.4582 0.3854
C 0.0149 -0.8266 -0.3357
H 0.0167 -2.6946 -1.3726
C 1.1706 0.9513 1.4758
H 1.2480 -2.9815 2.0182
H 1.8065 -0.7947 2.5407
O -0.9796 3.4222 0.3616
C -0.9011 1.1076 -1.6688
C 1.2747 -0.4189 1.6766
H 0.6757 3.2726 -0.7664
C 0.8153 -2.7978 1.0375
H -1.0689 2.1764 -1.6071

### Cc1ccc(CO)c(S(C)(=O)=O)c1, C9H12O3S

Rotational constants (GHz): 0.987, 0.620, 0.433

25
Cc1ccc(CO)c(S(C)(=O)=O)c1
C 0.3932 -0.0170 -0.1923
H -1.6217 2.6555 -0.8992
H -3.0931 -1.4627 0.5013
O -0.4862 2.1335 -2.4745
C -0.9877 -1.8548 0.5657
C -0.6666 2.1644 -1.0759
C -2.1052 -1.0656 0.3071
C 0.2678 -1.3078 0.3126
S 2.0471 0.5548 -0.4546
C -1.1253 -3.2612 1.0730
H 1.6566 2.4105 0.9585
O 2.9312 -0.5680 -0.3655
H -2.0366 -3.3787 1.6559
H 2.3035 0.9890 1.8405
H 0.1091 2.7699 -0.6012
C -0.7271 0.7809 -0.4688
H -2.8594 0.8072 -0.4066
H -1.1681 -3.9658 0.2420
C 2.3693 1.5913 0.9390
O 2.0749 1.3851 -1.6297
H 1.1651 -1.8834 0.4943
H 0.4306 1.8718 -2.6183
H 3.3806 1.9679 0.8008
H -0.2782 -3.5374 1.6975
C -1.9738 0.2206 -0.2019